Electron affinities of radicals (calculated, isolated molecules, 298.15 K, ±2 kJ/mol)

radical,anion,electron affinity (kJ/mol)
CSCCCC[CH]C#N,CSCCCC[CH-]C#N,150.5